Reaction thermochemistry, calculated (isolated molecules, 298.15 K, from a machine-learned potential, ±3 kJ/mol)

reaction,reaction enthalpy (kJ/mol),ΔG (kJ/mol),log10 K
OCc1nc(Cl)cs1 -> O=Cc1nc(Cl)cs1 + [H][H],70.4,35.6,-6.2
OCc1nc(Cl)cs1 + O[N+](=O)[O-] -> O=[N+]([O-])c1sc(CO)nc1Cl + O,-86.7,-82.5,14.5
OCc1nc(Cl)cs1 + C -> CO + Cc1nc(Cl)cs1,17.4,7.3,-1.3
OCc1nc(Cl)cs1 + ClCl -> OC(Cl)c1nc(Cl)cs1 + Cl,-132.9,-128.6,22.5
CCc1ccc(Br)s1 + O[N+](=O)[O-] -> CCc1cc([N+](=O)[O-])c(Br)s1 + O,-106.4,-100.1,17.5
CCc1ccc(Br)s1 + Cl -> CCc1ccc(Cl)s1 + Br,7.1,7.2,-1.3
CCc1ccc(Br)s1 + O[N+](=O)[O-] -> CCc1sc(Br)cc1[N+](=O)[O-] + O,-119.7,-112.0,19.6
CCc1ccc(Br)s1 + ClCl -> CCc1cc(Cl)c(Br)s1 + Cl,-114.3,-112.2,19.7
ClCC1C=CC1 + O -> OC1CCC1CCl,-68.7,-21.3,3.7
ClCC1C=CC1 + [H][H] -> ClCC1CCC1,-136.4,-99.7,17.5
ClCC1C=CC1 + C -> CC1C=CC1 + CCl,21.3,16.2,-2.8
ClCC1C=CC1 + Br -> ClCC1CC(Br)C1,-91.8,-47.1,8.2
FCCc1ccncc1 + C -> CCF + Cc1ccncc1,6.6,-3.2,0.6
FCCc1ccncc1 + C -> CCc1ccncc1 + CF,23.0,18.2,-3.2
FCCc1ccncc1 + O[N+](=O)[O-] -> O=[N+]([O-])c1cc(CCF)ccn1 + O,-121.0,-113.6,19.9
FCCc1ccncc1 + ClCl -> FCCc1ccncc1Cl + Cl,-122.4,-118.5,20.8
N#CN1CCNC1 + ClCl -> N#CN1CNCC1Cl + Cl,-132.0,-130.1,22.8
N#CN1CCNC1 + ClCl -> N#CN1CCNC1Cl + Cl,-140.7,-138.9,24.3
N#CN1CCNC1 + O -> NC(=O)N1CCNC1,-129.0,-80.1,14.0
[N-]=[N+]=NC(=O)CCO -> [N-]=[N+]=NC(=O)CC=O + [H][H],90.2,50.7,-8.9
[N-]=[N+]=NC(=O)CCO -> O=C=NCCO + N#N,-220.2,-267.6,46.9
[N-]=[N+]=NC(=O)CCO + ClCl -> [N-]=[N+]=NC(=O)CC(O)Cl + Cl,-138.0,-133.7,23.4
[N-]=[N+]=NC(=O)CCO + ClCl -> [N-]=[N+]=NC(=O)C(Cl)CO + Cl,-106.3,-104.1,18.2
C=CSC(C=C)C(N)=O + C -> C=CCSC=C + CC(N)=O,9.9,-4.2,0.7
C=CSC(C=C)C(N)=O + C -> C=CSC(C)C=C + NC=O,25.7,16.3,-2.9
C=CSC(C=C)C(N)=O + O -> C=CSC(C=C)C(=O)O + N,9.7,11.4,-2.0
C=CSC(C=C)C(N)=O + C=CC=C -> C=CSC(C(N)=O)C1CC=CCC1,-172.6,-107.5,18.8
O=C1CCCCN1 + ClCl -> O=C1CCCC(Cl)N1 + Cl,-138.6,-135.8,23.8
O=C1CCCCN1 + ClCl -> O=C1CC(Cl)CCN1 + Cl,-128.9,-125.9,22.1
C#Cc1cocc1Cl + ClCl -> C#Cc1c(Cl)coc1Cl + Cl,-109.0,-107.3,18.8
C#Cc1cocc1Cl + O[N+](=O)[O-] -> C#Cc1coc([N+](=O)[O-])c1Cl + O,-89.9,-84.6,14.8
C#Cc1cocc1Cl + C -> C#C + Cc1cocc1Cl,25.2,24.2,-4.2
C#Cc1cocc1Cl + [H][H] -> C=Cc1cocc1Cl,-173.9,-136.9,24.0
N#CC(N)(Cl)CF + C -> C#N + CC(N)(Cl)CF,-8.6,-9.1,1.6
N#CC(N)(Cl)CF -> N#CC(N)=CF + Cl,54.0,7.6,-1.3
N#CC(N)(Cl)CF + C -> CC(N)(Cl)C#N + CF,9.8,4.5,-0.8
N#CC(N)(Cl)CF + O -> N#CC(N)(O)CF + Cl,-3.1,-0.6,0.1
COc1cccc(S)n1 + O[N+](=O)[O-] -> COc1cc([N+](=O)[O-])cc(S)n1 + O,-115.8,-110.0,19.3
COc1cccc(S)n1 + O[N+](=O)[O-] -> COc1nc(S)ccc1[N+](=O)[O-] + O,-100.0,-94.3,16.5
COc1cccc(S)n1 + ClCl -> Sc1cccc(OCCl)n1 + Cl,-122.9,-120.4,21.1
COc1cccc(S)n1 + ClCl -> COc1ccc(Cl)c(S)n1 + Cl,-117.1,-114.0,20.0
CCCC=CC1CC1 + ClCl -> CC(Cl)CC=CC1CC1 + Cl,-135.0,-131.9,23.1
CCCC=CC1CC1 + C=CC=C -> CCCC1CC=CCC1C1CC1,-161.2,-98.5,17.3
CCCC=CC1CC1 + O -> CCCC(O)CC1CC1,-45.2,2.3,-0.4
CCCC=CC1CC1 + ClCl -> ClCCCC=CC1CC1 + Cl,-126.3,-122.3,21.4